# Calculated bonds broken and formed (isolated molecules, 298.15 K, bond dissociation enthalpies in kJ/mol, ±2 kJ/mol)

O=CC1CCCS1 + ammonia (N) -> formamide (NC=O) + C1CCSC1
Broken: C-C in O=CC1CCCS1 316, N-H in ammonia (N) 449
Formed: C-N in formamide (NC=O) 416, C-H in C1CCSC1 382
ΔH = 765 - 798 = -33 kJ/mol

O=CCc1cnc[nH]1 + hydrogen bromide (Br) -> Brc1cnc[nH]1 + acetaldehyde (CC=O)
Broken: C-C in O=CCc1cnc[nH]1 439, Br-H in hydrogen bromide (Br) 365
Formed: C-Br in Brc1cnc[nH]1 361, C-H in acetaldehyde (CC=O) 399
ΔH = 804 - 760 = 44 kJ/mol

O=CCc1nnc[nH]1 + chlorine (ClCl) -> hydrogen chloride (Cl) + O=CCc1nnc(Cl)[nH]1
Broken: H-C in O=CCc1nnc[nH]1 497, Cl-Cl in chlorine (ClCl) 242
Formed: H-Cl in hydrogen chloride (Cl) 431, C-Cl in O=CCc1nnc(Cl)[nH]1 416
ΔH = 739 - 847 = -108 kJ/mol